# Enthalpies of isomers, calculated (gas phase, 298.15 K)

## C10H8N2O4 (±0.011 eV)

| isomer | enthalpy above the lowest of these (eV) |
| --- | --- |
| O=C/C=N/C(=O)Cc1ccc([N+](=O)[O-])cc1 | 0.000 |
| O=C/C=N\C(=O)Cc1ccc([N+](=O)[O-])cc1 | 0.058 |

## C10H19NO2S2 (±0.011 eV)

| isomer | enthalpy above the lowest of these (eV) |
| --- | --- |
| CN[C@H]1CC[C@H]2S[C@H](S(C)(=O)=O)C[C@]21C | 0.000 |
| CN[C@H]1CC[C@H]2S[C@@H](S(C)(=O)=O)C[C@]21C | 0.042 |
| CN[C@H]1CC[C@H]2S[C@H](S(C)(=O)=O)C[C@@]21C | 0.339 |
| CN[C@H]1CC[C@H]2S[C@@H](S(C)(=O)=O)C[C@@]21C | 0.446 |

## C14H15N3O3S (±0.013 eV)

| isomer | enthalpy above the lowest of these (eV) |
| --- | --- |
| O=S(=O)(c1nccc2nccnc12)[C@H]1CC[C@@H]2OCC[C@H]12 | 0.000 |
| O=S(=O)(c1nccc2nccnc12)[C@H]1CC[C@H]2OCC[C@H]21 | 0.052 |
| O=S(=O)(c1nccc2nccnc12)[C@H]1CC[C@H]2OCC[C@@H]21 | 0.495 |
| O=S(=O)(c1nccc2nccnc12)[C@H]1CC[C@@H]2OCC[C@@H]12 | 0.555 |

## C16H28N2S (±0.013 eV)

| isomer | enthalpy above the lowest of these (eV) |
| --- | --- |
| C1CS[C@]2(CCN3CCC[C@H]4NCC[C@H]43)CC[C@@H]2C1 | 0.000 |
| C1CS[C@]2(CCN3CCC[C@H]4NCC[C@@H]43)CC[C@@H]2C1 | 0.041 |
| C1CS[C@]2(CCN3CCC[C@H]4NCC[C@@H]43)CC[C@H]2C1 | 0.430 |
| C1CS[C@]2(CCN3CCC[C@H]4NCC[C@H]43)CC[C@H]2C1 | 0.502 |

## C7H13NO2S (±0.009 eV)

| isomer | enthalpy above the lowest of these (eV) |
| --- | --- |
| C/N=C(/CS(C)(=O)=O)C1CC1 | 0.000 |
| C/N=C(\CS(C)(=O)=O)C1CC1 | 0.047 |

## C12H12O4 (±0.03 eV)

| isomer | enthalpy above the lowest of these (eV) |
| --- | --- |
| C=CCC(=O)OC(=O)COc1ccccc1 | 0.000 |
| CC(=O)CC(=O)C(=O)COc1ccccc1 | 0.149 |

## C14H18F3NO3 (±0.013 eV)

| isomer | enthalpy above the lowest of these (eV) |
| --- | --- |
| FC(F)(F)O[C@H]1CCC[C@@H](Nc2cc3c(o2)CCCO3)C1 | 0.000 |
| FC(F)(F)O[C@H]1CCC[C@H](Nc2cc3c(o2)CCCO3)C1 | 0.016 |

## C8H13FO (±0.009 eV)

| isomer | enthalpy above the lowest of these (eV) |
| --- | --- |
| CC(=O)[C@H]1CCCC[C@@H]1F | 0.000 |
| CC(=O)[C@H]1CCCC[C@H]1F | 0.041 |